Computed electron affinities of radicals (gas phase, 298.15 K, ±0.03 eV)

| radical | anion | electron affinity (eV) |
| --- | --- | --- |
| CS(=O)(=O)CC(=O)c1cccc(C[NH])c1 | CS(=O)(=O)CC(=O)c1cccc(C[NH-])c1 | 1.383 |
| [CH2]C(=O)NCC(Cc1ccccc1)(OC)OC | [CH2-]C(=O)NCC(Cc1ccccc1)(OC)OC | 1.671 |
| [CH2]S(=O)(=O)CC(=O)c1cccc(CN)c1 | [CH2-]S(=O)(=O)CC(=O)c1cccc(CN)c1 | 2.665 |
| COC(C[N]C(C)=O)(Cc1ccccc1)OC | COC(C[N-]C(C)=O)(Cc1ccccc1)OC | 2.974 |
| C=C(C=CC([NH])=O)c1ccncc1 | C=C(C=CC([NH-])=O)c1ccncc1 | 3.120 |
| CS(=O)(=O)[CH]C(=O)c1cccc(CN)c1 | CS(=O)(=O)[CH-]C(=O)c1cccc(CN)c1 | 3.244 |
| O=C(O)[N]c1ccc([N+](=O)[O-])cc1 | O=C(O)[N-]c1ccc([N+](=O)[O-])cc1 | 3.593 |
| [O]C(=O)Nc1ccc([N+](=O)[O-])cc1 | O=C([O-])Nc1ccc([N+](=O)[O-])cc1 | 4.373 |